Relaxed molecules, calculated positions (Å). Atoms in the order of the SMILES, hydrogens last

## C#CC[C@H](N)C(=O)NCC#N

C4 [C@H]: H15, N5, C6 anticlockwise seen from C3

atom	x (Å)	y (Å)	z (Å)
C1	-0.818	1.302	-3.916
C2	-0.222	1.208	-2.872
C3	0.463	1.046	-1.593
C4	-0.066	-0.180	-0.841
N5	-1.488	-0.145	-0.518
C6	0.774	-0.404	0.415
O7	1.965	-0.149	0.452
N8	0.091	-0.948	1.451
C9	0.739	-1.213	2.708
C10	0.306	-0.281	3.760
N11	-0.061	0.442	4.583
H12	-1.320	1.402	-4.846
H13	1.535	0.940	-1.742
H14	0.314	1.936	-0.978
H15	0.101	-1.061	-1.466
H16	-2.028	-0.265	-1.364
H17	-1.736	0.766	-0.150
H18	-0.901	-1.071	1.325
H19	1.811	-1.096	2.550
H20	0.542	-2.230	3.041

## CC(=O)c1cc[nH]c(=O)c1

atom	x (Å)	y (Å)	z (Å)
C1	1.596	0.523	-2.136
C2	0.287	0.933	-1.518
O3	-0.422	1.774	-2.029
C4	-0.147	0.276	-0.238
C5	-1.388	0.693	0.334
C6	-1.789	0.109	1.486
N7	-1.025	-0.856	2.081
C8	0.188	-1.328	1.596
O9	0.804	-2.199	2.188
C10	0.607	-0.686	0.361
H11	2.419	0.693	-1.442
H12	1.586	-0.539	-2.380
H13	1.752	1.104	-3.039
H14	-1.976	1.454	-0.149
H15	-2.707	0.361	1.991
H16	-1.333	-1.288	2.937
H17	1.548	-1.024	-0.044

## CN(C)/C=C/Oc1ccccc1

C4=C5 E: N2 and O6 on opposite sides

atom	x (Å)	y (Å)	z (Å)
C1	0.910	1.582	-2.748
N2	0.712	0.159	-2.906
C3	-0.292	-0.172	-3.901
C4	0.595	-0.567	-1.726
C5	0.811	-0.108	-0.489
O6	0.861	-1.014	0.553
C7	0.185	-0.682	1.695
C8	-0.753	0.341	1.765
C9	-1.394	0.595	2.976
C10	-1.114	-0.165	4.103
C11	-0.180	-1.195	4.014
C12	0.472	-1.455	2.819
H13	1.818	1.766	-2.178
H14	1.020	2.035	-3.730
H15	0.069	2.064	-2.231
H16	-0.357	-1.253	-4.004
H17	-1.285	0.212	-3.636
H18	0.000	0.251	-4.861
H19	0.356	-1.615	-1.852
H20	1.049	0.915	-0.234
H21	-0.995	0.920	0.886
H22	-2.123	1.391	3.029
H23	-1.616	0.037	5.038
H24	0.045	-1.798	4.883
H25	1.202	-2.246	2.733

## N#Cc1ccc(CC(=O)OC(=O)CO)cc1

atom	x (Å)	y (Å)	z (Å)
N1	0.697	-3.194	-4.020
C2	0.814	-2.470	-3.124
C3	0.961	-1.575	-2.013
C4	1.449	-2.055	-0.795
C5	1.587	-1.186	0.276
C6	1.243	0.161	0.151
C7	1.386	1.082	1.336
C8	0.451	0.723	2.467
O9	0.754	0.611	3.609
O10	-0.861	0.381	2.097
C11	-1.540	1.143	1.213
O12	-1.228	2.256	0.888
C13	-2.762	0.433	0.701
O14	-3.494	1.252	-0.164
C15	0.759	0.629	-1.069
C16	0.618	-0.231	-2.151
H17	1.714	-3.096	-0.696
H18	1.965	-1.557	1.220
H19	1.186	2.111	1.048
H20	2.388	1.029	1.756
H21	-2.426	-0.473	0.190
H22	-3.364	0.125	1.558
H23	-3.034	2.097	-0.207
H24	0.487	1.671	-1.173
H25	0.244	0.132	-3.097

## C#C/N=C\C=C\c1ccncc1

N3=C4 Z: C2 and C5 on the same side
C5=C6 E: C4 and C7 on opposite sides

atom	x (Å)	y (Å)	z (Å)
C1	2.696	-3.169	1.976
C2	2.144	-3.267	0.904
N3	1.583	-3.489	-0.295
C4	0.833	-2.585	-0.827
C5	0.507	-1.294	-0.261
C6	-0.297	-0.439	-0.918
C7	-0.704	0.888	-0.460
C8	-0.319	1.429	0.769
C9	-0.759	2.698	1.113
N10	-1.540	3.458	0.337
C11	-1.905	2.936	-0.835
C12	-1.520	1.675	-1.272
H13	3.182	-3.091	2.915
H14	0.408	-2.828	-1.796
H15	0.936	-1.053	0.702
H16	-0.692	-0.744	-1.883
H17	0.309	0.879	1.455
H18	-0.471	3.130	2.062
H19	-2.538	3.557	-1.455
H20	-1.853	1.310	-2.234

## N#Cc1ccc(/N=C/C=C/CO)cc1

N7=C8 E: C6 and C9 on opposite sides
C9=C10 E: C8 and C11 on opposite sides

atom	x (Å)	y (Å)	z (Å)
N1	2.334	4.027	-4.669
C2	2.016	3.201	-3.920
C3	1.625	2.182	-2.992
C4	0.290	2.067	-2.604
C5	-0.086	1.082	-1.704
C6	0.867	0.201	-1.185
N7	0.532	-0.828	-0.289
C8	-0.247	-0.545	0.685
C9	-0.686	-1.565	1.617
C10	-1.489	-1.279	2.648
C11	-1.953	-2.279	3.649
O12	-3.361	-2.137	3.777
C13	2.197	0.300	-1.604
C14	2.579	1.292	-2.489
H15	-0.445	2.745	-3.012
H16	-1.123	0.973	-1.422
H17	-0.605	0.476	0.858
H18	-0.335	-2.574	1.436
H19	-1.837	-0.262	2.798
H20	-1.682	-3.286	3.323
H21	-1.462	-2.086	4.608
H22	-3.655	-2.677	4.512
H23	2.917	-0.407	-1.217
H24	3.609	1.379	-2.804